Geometry, computed (gas phase, Å, at the energy minimum)

21
C6H9FO4S
H -3.242 -2.041 -1.378
S 1.864 2.561 -0.247
H 3.590 1.005 0.133
O 1.959 2.365 -1.662
H -1.403 -2.979 0.861
C 0.675 1.431 0.390
H -2.941 -3.767 0.433
H 3.262 2.032 1.573
H -3.280 -1.380 0.281
F -1.480 -3.853 -0.948
C -1.037 -0.278 0.107
C -2.119 -3.154 0.062
C 3.366 2.005 0.492
O 1.552 3.849 0.294
H 0.223 0.605 -1.493
O -1.615 -0.969 -0.883
O -1.333 -0.373 1.272
C -2.664 -1.861 -0.477
C 0.017 0.619 -0.432
H 4.131 2.709 0.170
H 0.475 1.475 1.452

Structure: CS(=O)(=O)/C=C/C(=O)OCCF